A distorted molecule, computed positions (Å), relaxed positions (Å), forces (kcal/mol/Å, ±0.2) and work on the way back, half of force times distance (kcal/mol). Atoms in the order of the SMILES, hydrogens last

C#CCC(=C)/C=C/CC#N:

atom x y z x0 y0 z0 Fx Fy Fz work
C1 2.192 0.309 -3.596 2.208 0.323 -3.543 -34.8 12.5 85.3 2.1
C2 1.703 0.464 -2.461 1.681 0.460 -2.468 20.8 -9.4 -69.5 0.0
C3 1.033 0.652 -1.160 1.048 0.635 -1.166 -13.1 -0.6 -24.3 0.0
C4 0.096 -0.463 -0.743 0.120 -0.486 -0.759 20.0 -39.1 -71.8 1.3
C5 -0.093 -1.562 -1.581 -0.111 -1.554 -1.533 -35.7 30.8 90.3 2.6
C6 -0.538 -0.370 0.514 -0.538 -0.374 0.541 -2.7 44.4 60.7 0.7
C7 -0.368 0.671 1.430 -0.390 0.643 1.397 -3.8 -62.9 -66.3 2.0
C8 -1.053 0.741 2.714 -1.074 0.747 2.733 -11.8 -0.2 27.6 0.4
C9 -1.953 -0.394 2.986 -1.939 -0.393 3.033 -11.3 -21.3 12.5 0.2
N10 -2.631 -1.304 3.265 -2.616 -1.303 3.253 18.4 26.6 -10.5 0.2
H11 2.659 0.214 -4.534 2.674 0.204 -4.489 4.1 -1.7 -8.6 -0.2
H12 1.797 0.757 -0.435 1.826 0.747 -0.407 18.4 3.8 22.0 0.6
H13 0.477 1.598 -1.176 0.489 1.575 -1.169 2.7 -2.4 -1.3 0.0
H14 -0.789 -2.335 -1.207 -0.784 -2.332 -1.200 12.0 9.5 -9.5 0.0
H15 0.335 -1.677 -2.512 0.363 -1.663 -2.496 21.3 -1.0 -38.2 0.0
H16 -1.187 -1.181 0.786 -1.196 -1.194 0.808 -6.0 -6.4 2.7 0.1
H17 0.271 1.472 1.154 0.257 1.478 1.160 10.4 15.9 0.7 0.0
H18 -0.341 0.834 3.547 -0.334 0.831 3.530 -3.4 -3.9 -3.4 0.0
H19 -1.648 1.647 2.757 -1.680 1.654 2.777 -5.4 5.4 1.6 0.1

Sum of the work: 10.2 kcal/mol. Energy above the relaxed shape: 10.3 kcal/mol